# Bonds broken and formed, computed (isolated molecules, 298.15 K, bond dissociation enthalpies in kcal/mol, machine-learned potential, ±0.6 kcal/mol)

CC(C)(CF)c1ccccc1 + methane, C -> CC(C)(C)CF + benzene, c1ccccc1: ΔH 2.6 kcal/mol
  broken: C-C in CC(C)(CF)c1ccccc1 98.5, C-H in methane, C 104.7
  formed: C-C in CC(C)(C)CF 88.0, C-H in benzene, c1ccccc1 112.6

CP(C)CC(=O)Cc1ccco1 + hydrogen sulfide, S -> O=C(S)Cc1ccco1 + CP(C)C: ΔH -0.3 kcal/mol
  broken: C-C in CP(C)CC(=O)Cc1ccco1 81.8, S-H in hydrogen sulfide, S 90.9
  formed: C-S in O=C(S)Cc1ccco1 75.6, C-H in CP(C)C 97.4